# Computed enthalpies of homolysis (isolated molecules, 298.15 K, ±2 kJ/mol)

## COC=C(O)Cc1cccs1

{"bond": "C-O", "radicals_formed": "[CH3] (methyl radical) + [O]C=C(O)Cc1cccs1", "enthalpy_of_homolysis_kj_per_mol": 208}
{"bond": "O-H", "radicals_formed": "COC=C([O])Cc1cccs1 + [H] (hydrogen atom)", "enthalpy_of_homolysis_kj_per_mol": 324}
{"bond": "C-H", "radicals_formed": "COC=C(O)[CH]c1cccs1 + [H] (hydrogen atom)", "enthalpy_of_homolysis_kj_per_mol": 328}
{"bond": "C-C", "radicals_formed": "COC=[C]O + [CH2]c1cccs1", "enthalpy_of_homolysis_kj_per_mol": 373}
{"bond": "C-C", "radicals_formed": "[CH2]C(O)=COC + [c]1cccs1", "enthalpy_of_homolysis_kj_per_mol": 388}
{"bond": "C-H", "radicals_formed": "[CH2]OC=C(O)Cc1cccs1 + [H] (hydrogen atom)", "enthalpy_of_homolysis_kj_per_mol": 406}
{"bond": "C-O", "radicals_formed": "C[O] (methoxy radical) + [CH]=C(O)Cc1cccs1", "enthalpy_of_homolysis_kj_per_mol": 419}
{"bond": "C-O", "radicals_formed": "COC=[C]Cc1cccs1 + [OH] (hydroxyl radical)", "enthalpy_of_homolysis_kj_per_mol": 458}
{"bond": "C-H", "radicals_formed": "CO[C]=C(O)Cc1cccs1 + [H] (hydrogen atom)", "enthalpy_of_homolysis_kj_per_mol": 468}
{"bond": "C-H", "radicals_formed": "COC=C(O)Cc1c[c]cs1 + [H] (hydrogen atom)", "enthalpy_of_homolysis_kj_per_mol": 483}
{"bond": "C-H", "radicals_formed": "COC=C(O)Cc1[c]ccs1 + [H] (hydrogen atom)", "enthalpy_of_homolysis_kj_per_mol": 483}
{"bond": "C-H", "radicals_formed": "COC=C(O)Cc1cc[c]s1 + [H] (hydrogen atom)", "enthalpy_of_homolysis_kj_per_mol": 492}

## COCC(O)=CCc1ccccc1

{"bond": "C-O", "radicals_formed": "C[O] (methoxy radical) + [CH2]C(O)=CCc1ccccc1", "enthalpy_of_homolysis_kj_per_mol": 307}
{"bond": "C-H", "radicals_formed": "COCC(O)=C[CH]c1ccccc1 + [H] (hydrogen atom)", "enthalpy_of_homolysis_kj_per_mol": 322}
{"bond": "O-H", "radicals_formed": "COCC([O])=CCc1ccccc1 + [H] (hydrogen atom)", "enthalpy_of_homolysis_kj_per_mol": 346}
{"bond": "C-O", "radicals_formed": "[CH3] (methyl radical) + [O]CC(O)=CCc1ccccc1", "enthalpy_of_homolysis_kj_per_mol": 351}
{"bond": "C-H", "radicals_formed": "CO[CH]C(O)=CCc1ccccc1 + [H] (hydrogen atom)", "enthalpy_of_homolysis_kj_per_mol": 353}
{"bond": "C-C", "radicals_formed": "[CH2]C=C(O)COC + [c]1ccccc1 (phenyl radical)", "enthalpy_of_homolysis_kj_per_mol": 364}
{"bond": "C-C", "radicals_formed": "[CH]=C(O)COC + [CH2]c1ccccc1 (benzyl radical)", "enthalpy_of_homolysis_kj_per_mol": 388}
{"bond": "C-H", "radicals_formed": "[CH2]OCC(O)=CCc1ccccc1 + [H] (hydrogen atom)", "enthalpy_of_homolysis_kj_per_mol": 406}
{"bond": "C-C", "radicals_formed": "[CH2]OC + O[C]=CCc1ccccc1", "enthalpy_of_homolysis_kj_per_mol": 418}
{"bond": "C-O", "radicals_formed": "COC[C]=CCc1ccccc1 + [OH] (hydroxyl radical)", "enthalpy_of_homolysis_kj_per_mol": 467}
{"bond": "C-H", "radicals_formed": "COCC(O)=CCc1c[c]ccc1 + [H] (hydrogen atom)", "enthalpy_of_homolysis_kj_per_mol": 470}
{"bond": "C-H", "radicals_formed": "COCC(O)=CCc1[c]cccc1 + [H] (hydrogen atom)", "enthalpy_of_homolysis_kj_per_mol": 471}
{"bond": "C-H", "radicals_formed": "COCC(O)=[C]Cc1ccccc1 + [H] (hydrogen atom)", "enthalpy_of_homolysis_kj_per_mol": 471}
{"bond": "C-H", "radicals_formed": "COCC(O)=CCc1cc[c]cc1 + [H] (hydrogen atom)", "enthalpy_of_homolysis_kj_per_mol": 472}

## COCC=C(C)O

{"bond": "C-O", "radicals_formed": "C[O] (methoxy radical) + [CH2]C=C(C)O", "enthalpy_of_homolysis_kj_per_mol": 302}
{"bond": "C-H", "radicals_formed": "CO[CH]C=C(C)O + [H] (hydrogen atom)", "enthalpy_of_homolysis_kj_per_mol": 341}
{"bond": "C-O", "radicals_formed": "[CH3] (methyl radical) + CC(O)=CC[O]", "enthalpy_of_homolysis_kj_per_mol": 345}
{"bond": "O-H", "radicals_formed": "COCC=C(C)[O] + [H] (hydrogen atom)", "enthalpy_of_homolysis_kj_per_mol": 356}
{"bond": "C-H", "radicals_formed": "[CH2]C(O)=CCOC + [H] (hydrogen atom)", "enthalpy_of_homolysis_kj_per_mol": 376}
{"bond": "C-H", "radicals_formed": "[CH2]OCC=C(C)O + [H] (hydrogen atom)", "enthalpy_of_homolysis_kj_per_mol": 418}
{"bond": "C-C", "radicals_formed": "[CH2]OC + [CH]=C(C)O", "enthalpy_of_homolysis_kj_per_mol": 426}
{"bond": "C-C", "radicals_formed": "COCC=[C]O + [CH3] (methyl radical)", "enthalpy_of_homolysis_kj_per_mol": 438}
{"bond": "C-O", "radicals_formed": "C[C]=CCOC + [OH] (hydroxyl radical)", "enthalpy_of_homolysis_kj_per_mol": 470}
{"bond": "C-H", "radicals_formed": "COC[C]=C(C)O + [H] (hydrogen atom)", "enthalpy_of_homolysis_kj_per_mol": 474}

## COCC=C(O)Cc1ccc(N)cc1

{"bond": "C-O", "radicals_formed": "C[O] (methoxy radical) + [CH2]C=C(O)Cc1ccc(N)cc1", "enthalpy_of_homolysis_kj_per_mol": 303}
{"bond": "C-H", "radicals_formed": "CO[CH]C=C(O)Cc1ccc(N)cc1 + [H] (hydrogen atom)", "enthalpy_of_homolysis_kj_per_mol": 342}
{"bond": "C-O", "radicals_formed": "[CH3] (methyl radical) + Nc1ccc(CC(O)=CC[O])cc1", "enthalpy_of_homolysis_kj_per_mol": 345}
{"bond": "C-H", "radicals_formed": "COCC=C(O)[CH]c1ccc(N)cc1 + [H] (hydrogen atom)", "enthalpy_of_homolysis_kj_per_mol": 348}
{"bond": "O-H", "radicals_formed": "COCC=C([O])Cc1ccc(N)cc1 + [H] (hydrogen atom)", "enthalpy_of_homolysis_kj_per_mol": 361}
{"bond": "N-H", "radicals_formed": "COCC=C(O)Cc1ccc([NH])cc1 + [H] (hydrogen atom)", "enthalpy_of_homolysis_kj_per_mol": 378}
{"bond": "C-C", "radicals_formed": "COCC=[C]O + [CH2]c1ccc(N)cc1", "enthalpy_of_homolysis_kj_per_mol": 382}
{"bond": "C-C", "radicals_formed": "[CH2]C(O)=CCOC + Nc1cc[c]cc1", "enthalpy_of_homolysis_kj_per_mol": 383}
{"bond": "C-H", "radicals_formed": "[CH2]OCC=C(O)Cc1ccc(N)cc1 + [H] (hydrogen atom)", "enthalpy_of_homolysis_kj_per_mol": 408}
{"bond": "C-C", "radicals_formed": "[CH2]OC + [CH]=C(O)Cc1ccc(N)cc1", "enthalpy_of_homolysis_kj_per_mol": 427}
{"bond": "C-N", "radicals_formed": "COCC=C(O)Cc1cc[c]cc1 + [NH2] (amino radical)", "enthalpy_of_homolysis_kj_per_mol": 435}
{"bond": "C-H", "radicals_formed": "COCC=C(O)Cc1[c]cc(N)cc1 + [H] (hydrogen atom)", "enthalpy_of_homolysis_kj_per_mol": 471}
{"bond": "C-H", "radicals_formed": "COCC=C(O)Cc1c[c]c(N)cc1 + [H] (hydrogen atom)", "enthalpy_of_homolysis_kj_per_mol": 473}
{"bond": "C-O", "radicals_formed": "COCC=[C]Cc1ccc(N)cc1 + [OH] (hydroxyl radical)", "enthalpy_of_homolysis_kj_per_mol": 473}
{"bond": "C-H", "radicals_formed": "COC[C]=C(O)Cc1ccc(N)cc1 + [H] (hydrogen atom)", "enthalpy_of_homolysis_kj_per_mol": 476}

## COCCC(O)=CCCl

{"bond": "C-Cl", "radicals_formed": "[CH2]C=C(O)CCOC + [Cl] (chlorine atom)", "enthalpy_of_homolysis_kj_per_mol": 290}
{"bond": "C-C", "radicals_formed": "[CH2]OC + [CH2]C(O)=CCCl", "enthalpy_of_homolysis_kj_per_mol": 320}
{"bond": "C-H", "radicals_formed": "COCCC(O)=C[CH]Cl + [H] (hydrogen atom)", "enthalpy_of_homolysis_kj_per_mol": 353}
{"bond": "C-O", "radicals_formed": "[CH3] (methyl radical) + [O]CCC(O)=CCCl", "enthalpy_of_homolysis_kj_per_mol": 357}
{"bond": "O-H", "radicals_formed": "COCCC([O])=CCCl + [H] (hydrogen atom)", "enthalpy_of_homolysis_kj_per_mol": 358}
{"bond": "C-H", "radicals_formed": "COC[CH]C(O)=CCCl + [H] (hydrogen atom)", "enthalpy_of_homolysis_kj_per_mol": 366}
{"bond": "C-O", "radicals_formed": "C[O] (methoxy radical) + [CH2]CC(O)=CCCl", "enthalpy_of_homolysis_kj_per_mol": 374}
{"bond": "C-H", "radicals_formed": "CO[CH]CC(O)=CCCl + [H] (hydrogen atom)", "enthalpy_of_homolysis_kj_per_mol": 402}
{"bond": "C-H", "radicals_formed": "[CH2]OCCC(O)=CCCl + [H] (hydrogen atom)", "enthalpy_of_homolysis_kj_per_mol": 409}
{"bond": "C-C", "radicals_formed": "[CH]=C(O)CCOC + [CH2]Cl", "enthalpy_of_homolysis_kj_per_mol": 435}
{"bond": "C-C", "radicals_formed": "[CH2]COC + O[C]=CCCl", "enthalpy_of_homolysis_kj_per_mol": 445}
{"bond": "C-O", "radicals_formed": "COCC[C]=CCCl + [OH] (hydroxyl radical)", "enthalpy_of_homolysis_kj_per_mol": 473}
{"bond": "C-H", "radicals_formed": "COCCC(O)=[C]CCl + [H] (hydrogen atom)", "enthalpy_of_homolysis_kj_per_mol": 478}

## COc1ccc(C=C(O)CCO)cc1

{"bond": "C-O", "radicals_formed": "[CH3] (methyl radical) + [O]c1ccc(C=C(O)CCO)cc1", "enthalpy_of_homolysis_kj_per_mol": 248}
{"bond": "C-C", "radicals_formed": "[CH2]C(O)=Cc1ccc(OC)cc1 + [CH2]O", "enthalpy_of_homolysis_kj_per_mol": 300}
{"bond": "O-H", "radicals_formed": "COc1ccc(C=C([O])CCO)cc1 + [H] (hydrogen atom)", "enthalpy_of_homolysis_kj_per_mol": 308}
{"bond": "C-H", "radicals_formed": "COc1ccc(C=C(O)[CH]CO)cc1 + [H] (hydrogen atom)", "enthalpy_of_homolysis_kj_per_mol": 345}
{"bond": "C-H", "radicals_formed": "COc1ccc(C=C(O)C[CH]O)cc1 + [H] (hydrogen atom)", "enthalpy_of_homolysis_kj_per_mol": 398}
{"bond": "C-O", "radicals_formed": "[CH2]CC(O)=Cc1ccc(OC)cc1 + [OH] (hydroxyl radical)", "enthalpy_of_homolysis_kj_per_mol": 403}
{"bond": "C-H", "radicals_formed": "[CH2]Oc1ccc(C=C(O)CCO)cc1 + [H] (hydrogen atom)", "enthalpy_of_homolysis_kj_per_mol": 407}
{"bond": "C-O", "radicals_formed": "C[O] (methoxy radical) + OCCC(O)=Cc1cc[c]cc1", "enthalpy_of_homolysis_kj_per_mol": 425}
{"bond": "C-C", "radicals_formed": "COc1ccc(C=[C]O)cc1 + [CH2]CO", "enthalpy_of_homolysis_kj_per_mol": 438}
{"bond": "O-H", "radicals_formed": "COc1ccc(C=C(O)CC[O])cc1 + [H] (hydrogen atom)", "enthalpy_of_homolysis_kj_per_mol": 442}
{"bond": "C-H", "radicals_formed": "COc1ccc([C]=C(O)CCO)cc1 + [H] (hydrogen atom)", "enthalpy_of_homolysis_kj_per_mol": 443}
{"bond": "C-O", "radicals_formed": "COc1ccc(C=[C]CCO)cc1 + [OH] (hydroxyl radical)", "enthalpy_of_homolysis_kj_per_mol": 458}
{"bond": "C-H", "radicals_formed": "COc1[c]cc(C=C(O)CCO)cc1 + [H] (hydrogen atom)", "enthalpy_of_homolysis_kj_per_mol": 469}
{"bond": "C-H", "radicals_formed": "COc1c[c]c(C=C(O)CCO)cc1 + [H] (hydrogen atom)", "enthalpy_of_homolysis_kj_per_mol": 470}
{"bond": "C-C", "radicals_formed": "COc1cc[c]cc1 + [CH]=C(O)CCO", "enthalpy_of_homolysis_kj_per_mol": 501}